**Computed conformers (isolated molecules, atoms numbered as in the SMILES, hydrogens last, machine-learned potential, ±0.1 kcal/mol)**

**COC(=O)[C@H]1C(=O)N[C@H]1B(O)O**

conformer: shape | relative energy (kcal/mol)
- 1: C1-O2-C3-O4 2°; O2-C3-C5-C6 95°; N8-C9-B10-O11 -3°; C9-B10-O11-H19 15°; C9-B10-O12-H20 -179° | 0.00
- 2: C1-O2-C3-O4 0°; O2-C3-C5-C6 -38°; N8-C9-B10-O11 -20°; C9-B10-O11-H19 -178°; C9-B10-O12-H20 -5° | 2.33
- 3: C1-O2-C3-O4 2°; O2-C3-C5-C6 97°; N8-C9-B10-O11 -6°; C9-B10-O11-H19 -180°; C9-B10-O12-H20 -178° | 2.38
- 4: C1-O2-C3-O4 2°; O2-C3-C5-C6 -54°; N8-C9-B10-O11 177°; C9-B10-O11-H19 0°; C9-B10-O12-H20 10° | 4.15

**COC(=O)[C@H]1C(=O)N[C@@H]1B(O)O**

- 1: C1-O2-C3-O4 3°; O2-C3-C5-C6 102°; N8-C9-B10-O11 172°; C9-B10-O11-H19 177°; C9-B10-O12-H20 2° | 0.00
- 2: C1-O2-C3-O4 -2°; O2-C3-C5-C6 -56°; N8-C9-B10-O11 169°; C9-B10-O11-H19 177°; C9-B10-O12-H20 2° | 1.05
- 3: C1-O2-C3-O4 3°; O2-C3-C5-C6 94°; N8-C9-B10-O11 -12°; C9-B10-O11-H19 2°; C9-B10-O12-H20 -4° | 2.02

**COC(=O)[C@H]1C(=O)N[C@H]1C#N**

- 1: C1-O2-C3-O4 3°; O2-C3-C5-C6 -32° | 0.00
- 2: C1-O2-C3-O4 1°; O2-C3-C5-C6 136° | 0.76

**COC(=O)[C@H]1C(=O)N[C@@H]1C#N**

- 1: C1-O2-C3-O4 3°; O2-C3-C5-C6 95° | 0.00
- 2: C1-O2-C3-O4 -2°; O2-C3-C5-C6 -65° | 1.63
- 3: C1-O2-C3-O4 178°; O2-C3-C5-C6 83° | 5.76

**COC(=O)[C@H]1C(=O)N[C@@H]1C1CC1**

- 1: C1-O2-C3-O4 3°; O2-C3-C5-C6 99°; N8-C9-C10-C11 164° | 0.00
- 2: C1-O2-C3-O4 3°; O2-C3-C5-C6 103°; N8-C9-C10-C11 36° | 0.46
- 3: C1-O2-C3-O4 -2°; O2-C3-C5-C6 -57°; N8-C9-C10-C11 162° | 1.10
- 4: C1-O2-C3-O4 3°; O2-C3-C5-C6 102°; N8-C9-C10-C11 -141° | 1.34
- 5: C1-O2-C3-O4 -2°; O2-C3-C5-C6 -55°; N8-C9-C10-C11 37° | 1.43

**COC(=O)[C@H]1C(=O)N[C@H]1Oc1ccccc1**

- 1: C1-O2-C3-O4 2°; O2-C3-C5-C6 -19°; N8-C9-O10-C11 -166°; C9-O10-C11-C12 157° | 0.00
- 2: C1-O2-C3-O4 2°; O2-C3-C5-C6 -28°; N8-C9-O10-C11 -173°; C9-O10-C11-C12 -16° | 0.02
- 3: C1-O2-C3-O4 3°; O2-C3-C5-C6 -40°; N8-C9-O10-C11 176°; C9-O10-C11-C12 178° | 0.11
- 4: C1-O2-C3-O4 2°; O2-C3-C5-C6 -18°; N8-C9-O10-C11 -75°; C9-O10-C11-C12 -179° | 0.25
- 5: C1-O2-C3-O4 2°; O2-C3-C5-C6 -17°; N8-C9-O10-C11 -80°; C9-O10-C11-C12 6° | 0.26